Distorted molecules: calculated forces (eV/Å, ±0.009) and positions (Å); atoms in the order of the SMILES, hydrogens last

# C=C(C)CCCC(=O)OC

Energy above the relaxed shape: 1.310 eV

{"atoms": ["C", "C", "C", "C", "C", "C", "C", "O", "O", "C", "H", "H", "H", "H", "H", "H", "H", "H", "H", "H", "H", "H", "H", "H"],
 "forces": [[1.544, 0.234, -0.013], [-2.686, -0.078, 0.395], [0.125, -1.331, -1.586], [1.153, 2.278, 2.75], [3.571, -1.339, -3.991], [1.74, 0.583, -2.477], [-4.378, -5.201, 3.126], [2.328, 3.084, -1.698], [-1.957, 1.034, -0.792], [-0.178, 1.871, 0.132], [-0.086, 0.057, 0.027], [-0.788, -0.333, -0.054], [0.73, -0.123, 0.3], [-0.055, 0.751, 0.349], [-0.023, 0.24, 0.553], [-0.606, 0.022, 0.16], [0.416, -0.842, -0.24], [0.13, 0.756, -0.15], [-2.275, -0.925, 1.191], [0.178, -0.177, 2.36], [0.017, 0.527, -0.138], [0.367, 0.068, -0.586], [0.313, -0.654, 0.465], [0.423, -0.502, -0.081]],
 "positions": [[0.189, 0.962, 1.997], [1.23, 0.349, 1.393], [2.539, 1.024, 1.245], [0.956, -1.067, 0.815], [1.038, -1.071, -0.623], [0.155, -0.133, -1.373], [-1.218, -0.441, -1.236], [-1.722, -1.547, -0.802], [-2.023, 0.546, -1.445], [-3.447, 0.204, -1.327], [0.313, 1.953, 2.414], [-0.721, 0.455, 2.187], [3.268, 0.327, 1.617], [2.609, 1.95, 1.759], [2.777, 1.135, 0.167], [0.016, -1.442, 1.166], [1.722, -1.651, 1.294], [0.873, -2.123, -0.952], [2.147, -0.77, -1.025], [0.315, -0.092, -2.549], [0.309, 0.865, -0.995], [-3.722, -0.067, -0.295], [-3.937, 1.157, -1.63], [-3.781, -0.54, -2.03]]}

# O=C(O)CC(=O)C(=O)COc1ccccc1

Energy above the relaxed shape: 1.402 eV

{"atoms": ["O", "C", "O", "C", "C", "O", "C", "O", "C", "O", "C", "C", "C", "C", "C", "C", "H", "H", "H", "H", "H", "H", "H", "H", "H", "H"],
 "forces": [[0.007, 0.032, 0.001], [0.009, -0.051, 0.015], [-0.011, 0.02, -0.007], [0.028, 0.053, 0.054], [-0.163, -0.766, -0.349], [-0.099, -0.123, 0.134], [-0.594, -6.335, -3.48], [0.827, 7.802, 4.029], [-0.016, -0.703, -0.4], [-0.046, 0.133, 0.053], [0.039, -0.073, 0.046], [-0.048, -0.002, 0.01], [0.031, 0.006, 0.001], [-0.022, -0.005, -0.008], [0.016, 0.003, 0.003], [0.007, 0.03, -0.011], [-0.005, 0.001, -0.001], [-0.033, -0.016, 0.016], [-0.011, -0.009, 0.011], [0.015, 0.009, -0.069], [0.069, -0.012, -0.023], [0.023, 0.002, -0.017], [-0.011, 0.001, -0.003], [-0.002, 0.003, 0.004], [-0.004, 0.002, -0.004], [-0.004, -0.004, -0.003]],
 "positions": [[2.356, 0.683, -0.598], [2.495, 0.811, -1.789], [3.471, 0.218, -2.486], [1.611, 1.662, -2.658], [0.466, 2.183, -1.826], [0.258, 3.354, -1.62], [-0.479, 1.118, -1.26], [-0.604, -0.158, -1.932], [-1.262, 1.527, -0.034], [-2.113, 0.521, 0.431], [-1.551, -0.519, 1.123], [-0.186, -0.675, 1.34], [0.26, -1.771, 2.077], [-0.631, -2.701, 2.588], [-1.996, -2.535, 2.356], [-2.457, -1.45, 1.629], [3.99, -0.3, -1.857], [1.237, 1.053, -3.48], [2.183, 2.496, -3.061], [-1.887, 2.378, -0.302], [-0.561, 1.872, 0.732], [0.54, 0.014, 0.937], [1.322, -1.89, 2.241], [-0.272, -3.549, 3.153], [-2.703, -3.253, 2.746], [-3.51, -1.303, 1.441]]}

# O=C1NC(=O)[C@@H](C2CCC2)[C@@H]1F

Energy above the relaxed shape: 5.329 eV

{"atoms": ["O", "C", "N", "C", "O", "C", "C", "C", "C", "C", "C", "F", "H", "H", "H", "H", "H", "H", "H", "H", "H", "H"],
 "forces": [[3.102, 6.241, -4.241], [0.57, -6.822, 8.652], [-8.915, -2.833, -1.636], [6.613, 2.157, -0.13], [-1.106, 1.15, -0.799], [-0.607, -1.45, 1.791], [0.925, -0.261, 2.293], [1.739, 4.619, -0.281], [-5.474, -9.127, 3.296], [-2.208, -1.767, 4.162], [-1.164, -4.577, -14.186], [-0.037, 2.122, 1.383], [0.253, 0.455, 0.005], [0.623, -1.567, -1.626], [-0.314, 0.685, 0.186], [0.138, -0.488, -0.258], [0.188, -1.288, 0.169], [0.48, 0.528, -1.825], [3.055, 6.526, -2.375], [2.846, 0.13, -1.989], [-0.712, 2.604, -1.848], [0.006, 2.96, 9.259]],
 "positions": [[-2.647, -2.938, 0.123], [-1.949, -1.873, -0.421], [-2.253, -0.819, -1.108], [-1.423, 0.074, -1.444], [-1.527, 1.043, -2.125], [-0.084, -0.412, -0.872], [0.753, 0.681, -0.412], [0.162, 1.396, 0.81], [1.696, 1.635, 1.383], [2.01, 0.37, 0.457], [-0.479, -1.545, 0.234], [0.179, -2.795, -0.01], [-3.199, -0.844, -1.499], [0.44, -0.832, -1.662], [1.056, 1.279, -1.264], [-0.277, 2.395, 0.59], [-0.584, 1.024, 1.489], [1.725, 1.453, 2.518], [2.092, 2.423, 1.057], [2.977, 0.239, 0.187], [1.956, -0.666, 1.173], [-0.515, -1.141, 1.055]]}